## Enthalpies of isomers (calculated, gas phase, 298.15 K, ±1 kJ/mol)

### C10H16O3

isomer,ΔH relative to the lowest isomer listed (kJ/mol)
O=C(/C=C(\O)C1CCC1)CCCO,0
O=C(/C=C(/O)C1CCC1)CCCO,40

### C8H13NO3

isomer,ΔH relative to the lowest isomer listed (kJ/mol)
C=C(CN)CO/C=C\CC(=O)O,0
C=C(CN)CO/C=C/CC(=O)O,1

### C12H15NO2

isomer,ΔH relative to the lowest isomer listed (kJ/mol)
CC(C)(C)/C=C\c1ccc([N+](=O)[O-])cc1,25
CC(C)(C)/C=C/c1ccc([N+](=O)[O-])cc1,0